Relaxed molecules, calculated positions (Å). Atoms in no particular order

atom x y z
H1 1.290 3.032 -0.462
H2 0.681 -0.198 1.759
S3 -0.483 1.417 -0.186
O4 -0.799 -1.538 0.480
H5 0.989 -2.013 -0.484
N6 1.286 -0.469 0.988
H7 -0.140 3.687 0.348
C8 0.807 0.210 -0.247
F9 -1.140 -3.246 -0.906
H10 0.993 2.673 1.257
C11 0.529 2.834 0.289
C12 0.499 -1.205 0.040
F13 -2.788 -2.262 0.069
C14 -1.598 -2.071 -0.463
H15 1.602 0.426 -0.951
F16 -1.725 -1.280 -1.529

SMILES: CS[C@H]1N[C@H]1OC(F)(F)F


atom x y z
O1 0.991 -0.944 3.243
H2 0.803 0.284 -3.560
O3 -2.449 -1.319 1.004
C4 -0.341 -0.238 1.377
H5 -0.025 0.762 1.666
H6 0.355 -1.297 -2.924
C7 0.280 -0.664 0.037
H8 -3.391 0.697 1.513
C9 0.810 -0.341 -2.667
H10 -0.311 -2.220 2.378
H11 1.976 1.535 -0.784
O12 -2.440 0.844 1.601
H13 0.594 2.402 -0.077
H14 1.844 -0.507 -2.360
H15 0.947 2.574 -1.790
C16 0.143 -1.216 2.432
H17 -0.087 -1.662 -0.216
C18 -1.845 -0.319 1.291
H19 1.367 -0.715 0.146
P20 -0.173 0.473 -1.350
C21 0.952 1.871 -0.959

SMILES: CP(C)C[C@H](C=O)C(=O)O


atom x y z
F1 -0.147 -0.905 -3.006
C2 0.419 -1.249 -0.172
N3 0.964 0.875 0.858
H4 -1.908 1.111 0.189
H5 -2.571 -1.235 0.037
H6 -2.487 -0.778 -1.659
H7 1.889 0.593 0.578
C8 0.794 1.870 1.769
O9 -0.290 2.090 2.282
C10 -1.237 0.431 -0.327
C11 2.021 2.685 2.092
H12 1.798 3.733 1.911
H13 -0.949 -2.861 -0.488
C14 -0.740 -1.884 -0.933
O15 1.575 -1.589 -0.229
C16 -0.100 -0.041 0.579
H17 -0.544 -0.397 1.518
H18 2.891 2.394 1.507
C19 -0.348 -2.126 -2.371
H20 2.243 2.569 3.151
H21 -1.138 -2.646 -2.911
H22 -0.813 0.937 -1.195
H23 0.583 -2.687 -2.431
C24 -1.901 -0.889 -0.749

SMILES: CC(=O)N[C@H]1CC[C@@H](CF)C1=O


atom x y z
H1 0.193 2.011 -1.432
H2 -3.814 0.183 -0.345
H3 1.132 3.016 -0.309
C4 2.068 0.124 -2.549
H5 -0.905 -1.965 3.394
H6 1.630 0.639 1.162
C7 1.643 0.087 0.221
O8 0.290 -0.277 -0.138
C9 -1.006 -2.643 2.549
H10 -2.057 -2.844 2.354
H11 -0.485 -3.572 2.748
H12 2.348 0.691 -3.437
C13 1.177 2.432 -1.227
P14 2.454 1.126 -1.062
H15 -2.910 1.093 0.893
O16 -2.095 -0.707 0.257
H17 1.457 3.100 -2.039
H18 2.219 -0.829 0.358
O19 -0.395 -2.075 1.383
C20 -2.832 0.494 -0.010
O21 -0.715 0.357 2.139
H22 1.010 -0.130 -2.601
P23 -0.727 -0.583 1.022
H24 -2.339 1.065 -0.794
H25 2.657 -0.792 -2.537

SMILES: COP(=O)(OC)OCP(C)C


atom x y z
H1 -2.000 -0.419 1.575
C2 0.160 -0.100 -0.083
C3 -1.157 -0.816 -0.370
H4 -0.349 1.701 -1.892
C5 -1.907 -1.240 0.867
H6 1.514 2.164 0.122
H7 -0.522 0.190 -2.818
H8 0.397 2.858 1.322
H9 -2.894 -1.624 0.614
H10 1.103 -1.108 2.363
O11 -0.231 1.114 0.532
H12 1.413 1.472 1.757
C13 0.842 1.939 0.950
H14 1.422 -2.518 0.410
F15 -1.219 -2.271 1.507
Si16 1.430 -1.140 0.926
H17 2.765 -0.548 0.723
H18 -1.803 -0.130 -0.920
O19 0.885 0.142 -1.280
H20 -0.965 -1.687 -0.997
C21 0.183 0.840 -2.299
H22 0.934 1.182 -3.006

SMILES: COC([SiH3])(CCF)OC


atom x y z
C1 1.775 -1.688 0.283
H2 -0.151 2.603 -0.465
C3 1.704 -1.086 1.684
H4 -0.030 0.515 -2.229
C5 1.989 0.347 1.670
H6 -1.659 2.943 0.429
H7 -1.421 -0.575 -2.401
N8 2.171 1.488 1.629
H9 0.711 -1.237 2.099
H10 2.801 -1.720 -0.070
H11 -1.886 -1.427 0.144
O12 -2.318 2.048 -2.180
S13 -1.959 1.219 -1.070
N14 -0.885 -1.577 0.242
O15 -2.977 0.524 -0.334
H16 1.350 -2.689 0.306
O17 1.092 -0.894 -0.684
C18 -0.256 -0.900 -0.621
C19 -0.819 -0.004 -1.693
H20 2.427 -1.589 2.326
H21 -0.661 1.531 0.876
C22 -0.994 2.165 0.060

SMILES: CS(=O)(=O)CC(=N)OCCC#N